**Reaction energies, calculated (isolated molecules, 298.15 K, ±3 kJ/mol)**

reaction: type, ΔH (kJ/mol), ΔG (kJ/mol)
O=[N+]([O-])COP(=O)(O)O + 3 [H][H] (hydrogen) → NCOP(=O)(O)O + 2 O (water): reduction of the nitro group with hydrogen, -457.3, -444.1
O=[N+]([O-])c1ccc(COP(=O)(O)O)cc1 + O[N+](=O)[O-] (nitric acid) → O=[N+]([O-])c1ccc(COP(=O)(O)O)c([N+](=O)[O-])c1 + O (water): nitration of the aromatic ring with nitric acid, -104.9, -93.9
C#CCCOP(=O)(O)OC + C (methane) → C#CC (propyne) + CCOP(=O)(O)OC: exchange of groups with methane, 5.7, -3.6
C=CCCOP(=O)(O)OC + O (water) → COP(=O)(O)OCCCCO: addition of water to the C=C bond, -46.1, 2.7
COCOP(=O)(O)OC + ClCl (chlorine) → COP(=O)(O)OCOCCl + Cl (hydrogen chloride): chlorination of a saturated carbon, -131.1, -128.0
COP(=O)(O)OC + O (water) → CO (methanol) + COP(=O)(O)O (methyl phosphate): hydrolysis of the phosphate, 13.1, 8.6